**Isomers (computed, gas phase, 298.15 K)**

**C12H10BrF3 (±3 kJ/mol)**

| isomer | enthalpy above the lowest of these (kJ/mol) |
| --- | --- |
| C#CCC[C@@H](Br)c1ccc(C(F)(F)F)cc1 | 24 |
| FC(F)(F)c1ccc(/C(=C/Br)C2CC2)cc1 | 4 |
| FC(F)(F)c1ccc(/C=C(/Br)C2CC2)cc1 | 0 |

**C19H27NO3S (±1.4 kJ/mol)**

| isomer | enthalpy above the lowest of these (kJ/mol) |
| --- | --- |
| O=S(=O)(N[C@@H]1CC[C@@H]2CCCCC[C@@H]2C1)c1ccc2c(c1)CCO2 | 13 |
| O=S(=O)(N[C@@H]1CC[C@@H]2CCCCC[C@H]2C1)c1ccc2c(c1)CCO2 | 5 |
| O=S(=O)(N[C@@H]1CC[C@H]2CCCCC[C@H]2C1)c1ccc2c(c1)CCO2 | 4 |
| O=S(=O)(N[C@@H]1CC[C@H]2CCCCC[C@@H]2C1)c1ccc2c(c1)CCO2 | 0 |

**C4H10N2O (±0.7 kJ/mol)**

| isomer | enthalpy above the lowest of these (kJ/mol) |
| --- | --- |
| CO[C@@H]1N[C@H]1CN | 1 |
| CO[C@@H]1N[C@@H]1CN | 0 |